Enthalpies of isomers, computed (gas phase, 298.15 K)

**C7H10O2 (±1.7 kJ/mol)**

isomer: enthalpy above the lowest of these (kJ/mol)
O=C(O)[C@H]1[C@@H]2CCC[C@@H]21: 0.0
O=C1C[C@@H](C2CC2)CO1: 58.2
CO[C@@H]1CC=CC(=O)C1: 81.7
C#CCOC(=O)CCC: 154.4
CC(=O)C1=C[C@@H](CO)C1: 156.1
COC=C=CCC(C)=O: 220.3
COCC(=C=O)C1CC1: 231.6
OC/C=C/C=C/[C@@H]1CO1: 238.3

**C15H21NO2 (±1.2 kJ/mol)**

O=C(O[C@@H]1CCC[C@@H]2CCCC[C@H]21)c1ccc[nH]1: 0.0
O=C(O[C@@H]1CCC[C@H]2CCCC[C@H]21)c1ccc[nH]1: 11.0
O=C(O[C@@H]1CCC[C@@H]2CCCC[C@@H]21)c1ccc[nH]1: 12.3
O=C(O[C@@H]1CCC[C@H]2CCCC[C@@H]21)c1ccc[nH]1: 29.3

**C9H13F3O3 (±1 kJ/mol)**

C=C[C@@H](OC/C=C/COC)OC(F)(F)F: 0.0
C=C[C@@H](OC/C=C\COC)OC(F)(F)F: 3.2

**C10H8O2 (±2 kJ/mol)**

Oc1ccc2cccc(O)c2c1: 0.0
Cc1cc(=O)c2ccccc2o1: 28.0
C#Cc1ccc(C(=O)OC)cc1: 166.9
C#CCC(=O)/C=C/c1ccco1: 311.9